Computed vibrations (isolated molecules, harmonic)

CC[C@]1(C#C[C@@]2(N(C)C)C[C@H](Cl)CC[C@@]2(O)NC)CCC[C@H](Cl)C1, C19H32Cl2N2O:

Vibrational wavenumbers, cm⁻¹: 14, 21, 38, 47, 64, 69, 87, 99, 118, 133, 149, 160, 168, 187, 189, 201, 217, 231, 255, 264, 270, 279, 294, 309, 318, 323, 334, 342, 360, 370, 377, 400, 422, 430, 446, 451, 458, 480, 500, 523, 549, 569, 580, 599, 619, 639, 675, 736, 747, 771, 783, 797, 818, 843, 876, 878, 897, 920, 935, 939, 942, 960, 992, 1004, 1012, 1034, 1047, 1053, 1067, 1070, 1078, 1086, 1091, 1115, 1120, 1121, 1131, 1140, 1147, 1152, 1163, 1168, 1194, 1203, 1214, 1219, 1234, 1241, 1243, 1258, 1263, 1285, 1293, 1299, 1307, 1325, 1328, 1330, 1340, 1360, 1363, 1375, 1377, 1380, 1388, 1391, 1396, 1406, 1424, 1444, 1454, 1474, 1482, 1487, 1487, 1490, 1491, 1498, 1499, 1501, 1506, 1507, 1513, 1514, 1515, 1518, 1525, 1528, 1537, 2293, 2979, 2995, 3024, 3029, 3031, 3032, 3037, 3045, 3049, 3061, 3065, 3070, 3078, 3083, 3084, 3088, 3093, 3095, 3096, 3098, 3104, 3107, 3116, 3120, 3121, 3125, 3127, 3133, 3158, 3167, 3526, 3604
Zero-point energy: 13.421 eV
Entropy at 298.15 K (vibrations below 60 cm^-1 counted as 60): 709.0 J/(mol K)
Rotational constants (GHz): 0.253, 0.156, 0.132

CC[C@]1(C#N)CSC[C@H]2CCC[C@H]2C1, C12H19NS:

Vibrational wavenumbers, cm⁻¹: 55, 92, 102, 112, 129, 155, 187, 204, 243, 274, 282, 300, 343, 358, 391, 420, 453, 514, 544, 576, 607, 640, 724, 746, 782, 792, 809, 819, 845, 882, 913, 916, 930, 962, 980, 1007, 1026, 1042, 1050, 1078, 1086, 1110, 1130, 1155, 1173, 1184, 1209, 1232, 1250, 1262, 1271, 1286, 1293, 1314, 1318, 1326, 1329, 1350, 1352, 1368, 1375, 1391, 1419, 1423, 1459, 1467, 1491, 1498, 1500, 1507, 1512, 1519, 1521, 2276, 3029, 3033, 3038, 3039, 3040, 3045, 3046, 3047, 3058, 3075, 3089, 3090, 3093, 3096, 3099, 3103, 3114, 3118, 3122
Zero-point energy: 7.936 eV
Entropy at 298.15 K (vibrations below 60 cm^-1 counted as 60): 484.9 J/(mol K)
Rotational constants (GHz): 0.804, 0.516, 0.409

CC[C@]1(C#N)CSC[C@@H]2CCC[C@H]2C1, C12H19NS:

Vibrational wavenumbers, cm⁻¹: 60, 85, 102, 114, 133, 136, 203, 207, 243, 270, 294, 307, 320, 362, 365, 400, 452, 502, 542, 556, 597, 633, 720, 736, 770, 793, 805, 840, 849, 880, 904, 941, 951, 957, 990, 1005, 1018, 1055, 1074, 1083, 1093, 1112, 1122, 1135, 1158, 1182, 1214, 1226, 1255, 1266, 1271, 1297, 1300, 1311, 1320, 1328, 1341, 1349, 1357, 1367, 1376, 1395, 1406, 1423, 1466, 1485, 1487, 1492, 1496, 1498, 1510, 1515, 1517, 2275, 3016, 3020, 3027, 3040, 3040, 3043, 3044, 3051, 3054, 3071, 3072, 3093, 3095, 3099, 3101, 3109, 3119, 3121, 3124
Zero-point energy: 7.931 eV
Entropy at 298.15 K (vibrations below 60 cm^-1 counted as 60): 486.7 J/(mol K)
Rotational constants (GHz): 0.930, 0.464, 0.374

CC[C@]1(C#N)NC[C@H]1C, C7H12N2:

Vibrational wavenumbers, cm⁻¹: 92, 106, 141, 171, 184, 222, 248, 278, 348, 419, 449, 524, 597, 646, 695, 774, 812, 907, 935, 946, 987, 1019, 1028, 1078, 1127, 1135, 1165, 1188, 1199, 1228, 1283, 1304, 1327, 1368, 1377, 1396, 1419, 1427, 1482, 1504, 1506, 1510, 1516, 1526, 2269, 3025, 3037, 3040, 3042, 3079, 3092, 3109, 3112, 3120, 3122, 3126, 3533
Zero-point energy: 4.978 eV
Entropy at 298.15 K (vibrations below 60 cm^-1 counted as 60): 398.5 J/(mol K)
Rotational constants (GHz): 2.136, 1.408, 1.198